# Bird cut from magnesium oxide, Mg16O16, heated, 1.5 ps at each temperature, computed

| temperature (K) | bonds left from before heating | pieces | outcome |
| --- | --- | --- | --- |
| 300 | 100% | 1 | bends but holds |
| 700 | 90% | 1 | bends but holds |
| 1100 | 74% | 1 | rearranges |
| 1600 | 76% | 1 | rearranges |
| 2200 | 66% | 1 | loses its order and draws into a ball |

Relaxed (Å):
O (-1.39, 1.87, -2.91); O (-1.18, -5.53, 2.06); Mg (-1.45, 0.04, -2.96); O (-1.75, -0.10, -0.85); Mg (-2.52, -0.24, 0.89); Mg (-1.26, 1.83, -1.09); Mg (-1.78, 7.13, 2.31); O (-2.03, 6.46, 3.97); Mg (-1.18, -4.63, 3.64); Mg (-0.32, -4.02, 1.38); O (-0.34, -3.07, 3.16); O (0.46, -2.52, 0.48); Mg (0.23, -1.49, 2.34); O (-0.07, -1.24, -2.92); Mg (-0.20, -1.30, -0.96); O (1.10, 0.17, 2.52); O (0.10, 2.49, 0.12); Mg (0.02, 1.66, 2.10); Mg (-0.11, 4.18, 1.04); O (-0.31, 3.37, 2.79); O (-0.85, 5.82, 1.43); Mg (-1.12, 4.94, 3.41); Mg (2.31, -2.08, 0.01); Mg (1.70, -0.61, -2.80); O (1.52, -0.28, -0.78); Mg (2.89, 0.30, 1.87); Mg (1.76, 1.76, -0.60); O (3.04, -1.69, -1.80); O (2.67, 1.04, -2.27); Mg (3.69, 0.02, -0.61); O (3.63, -1.20, 0.97); O (3.26, 1.58, 0.52)